# Proton affinities, calculated (isolated molecules, 298.15 K, ±2 kJ/mol)

## O=C(O)CCC(=O)F

| ion formed | atom | proton affinity (kJ/mol) |
| --- | --- | --- |
| O=C(F)CCC(O)=[OH+] | O | 813.8 |

## CC(=O)c1cccc(NCCc2ccccc2)c1

| ion formed | atom | proton affinity (kJ/mol) |
| --- | --- | --- |
| CC(=O)c1cccc([NH2+]CCc2ccccc2)c1 | N | 932.4 |
| CC(=[OH+])c1cccc(NCCc2ccccc2)c1 | O | 893.9 |

## CCc1cccc(C(=O)OCC2CC2)c1

| ion formed | atom | proton affinity (kJ/mol) |
| --- | --- | --- |
| CCc1cccc(C(=[OH+])OCC2CC2)c1 | O | 871.5 |
| CCc1cccc(C(=O)[OH+]CC2CC2)c1 | O | 792.6 |

## CC(=O)C(N)C(=O)OCCc1ccccc1

| ion formed | atom | proton affinity (kJ/mol) |
| --- | --- | --- |
| CC(=O)C([NH3+])C(=O)OCCc1ccccc1 | N | 949.5 |
| CC(=O)C(N)C(=[OH+])OCCc1ccccc1 | O | 881.0 |

## CCC1C(=O)OCC1F

| ion formed | atom | proton affinity (kJ/mol) |
| --- | --- | --- |
| CCC1C(=[OH+])OCC1F | O | 830.0 |

## CCOc1cc(Cc2cccs2)cnc1Br

| ion formed | atom | proton affinity (kJ/mol) |
| --- | --- | --- |
| CCOc1cc(Cc2cccs2)c[nH+]c1Br | N | 945.8 |
| CC[OH+]c1cc(Cc2cccs2)cnc1Br | O | 802.4 |

## CCCCCC#N

| ion formed | atom | proton affinity (kJ/mol) |
| --- | --- | --- |
| CCCCCC#[NH+] | N | 803.0 |

## NC(=O)C1(Br)CCC1Cl

| ion formed | atom | proton affinity (kJ/mol) |
| --- | --- | --- |
| NC(=[OH+])C1(Br)CCC1Cl | O | 858.0 |

## CSN1CCOC(Br)C1

| ion formed | atom | proton affinity (kJ/mol) |
| --- | --- | --- |
| CS[NH+]1CCOC(Br)C1 | N | 916.9 |
| C[SH+]N1CCOC(Br)C1 | S | 844.1 |
| CSN1CC[OH+]C(Br)C1 | O | 791.6 |

## CC(C)N1CCC(O)C1

| ion formed | atom | proton affinity (kJ/mol) |
| --- | --- | --- |
| CC(C)[NH+]1CCC(O)C1 | N | 985.1 |

## CC(=O)NCN=CCC(=O)O

| ion formed | atom | proton affinity (kJ/mol) |
| --- | --- | --- |
| CC(=O)NC[NH+]=CCC(=O)O | N | 956.1 |
| CC(=[OH+])NCN=CCC(=O)O | O | 921.6 |

## C=Cc1cccc(OCSC)c1

| ion formed | atom | proton affinity (kJ/mol) |
| --- | --- | --- |
| C=Cc1cccc(OC[SH+]C)c1 | S | 841.8 |
| C=Cc1cccc([OH+]CSC)c1 | O | 809.6 |